Acidities, computed (isolated molecules, 298.15 K, ±2 kJ/mol):

NCCC(CCO)c1ccccc1:

ion formed            atom  deprotonation enthalpy (kJ/mol)
NCCC(CC[O-])c1ccccc1  O     1546.0

NCCC(Cl)C[N+](=O)[O-]:

ion formed                 atom  deprotonation enthalpy (kJ/mol)
NCCC(Cl)[CH-][N+](=O)[O-]  C     1429.3

NCCCC(CCO)Cc1ccccc1:

ion formed              atom  deprotonation enthalpy (kJ/mol)
NCCCC(CC[O-])Cc1ccccc1  O     1525.1